Calculated positions (Å), displacements from the relaxed shape (Å), forces (meV/Å, ±9) and work on the way back, half of force times distance (meV), a distorted molecule. Atoms in the order of the SMILES, hydrogens last

**C=C[C@H](C=O)OC(=O)C[SiH3]**

atom x y z dx dy dz Fx Fy Fz work
C1 2.437 1.714 2.043 -0.047 0.050 -0.018 8133 3375 2125 126
C2 1.414 1.103 1.705 0.070 0.028 -0.005 -7583 -4234 433 326
C3 0.898 0.853 0.347 -0.052 0.016 0.059 3068 -1076 -2735 169
C4 -0.081 1.846 -0.124 0.015 -0.022 -0.002 -2918 1656 -439 40
O5 -1.239 1.551 -0.420 0.002 -0.043 -0.054 1895 543 394 20
O6 0.388 -0.525 0.171 -0.012 -0.058 -0.020 1023 2429 3714 114
C7 0.188 -0.896 -1.035 0.040 -0.025 0.046 87 835 -5117 126
O8 0.552 -0.239 -2.033 0.014 0.026 0.012 -560 -1350 1931 10
C9 -0.632 -2.118 -1.098 0.059 -0.019 -0.002 -2073 1765 -3249 75
Si10 -2.500 -1.669 -0.916 0.025 0.000 0.006 -117 -145 -1389 6
H11 3.299 1.939 1.301 0.081 -0.016 -0.020 -1763 -15 1104 82
H12 2.747 1.914 3.134 0.033 0.048 0.037 -786 -371 -1864 56
H13 0.663 0.700 2.482 0.050 -0.081 0.028 1210 889 -946 19
H14 1.793 1.008 -0.399 -0.014 0.059 -0.020 -1470 -466 1135 15
H15 0.255 2.970 -0.167 -0.023 0.066 -0.016 -216 -1904 109 61
H16 -0.451 -2.738 -0.330 -0.033 0.015 -0.062 861 -2443 2562 112
H17 -0.646 -2.607 -2.099 -0.107 0.008 -0.057 594 323 805 53
H18 -2.981 -0.765 -2.023 -0.062 -0.036 -0.040 395 -254 455 17
H19 -2.813 -1.109 0.357 -0.026 -0.014 -0.050 -93 385 864 23
H20 -3.298 -2.917 -1.086 -0.017 0.011 -0.015 313 60 110 3

Sum of the work: 1453 meV. Energy above the relaxed shape: 1436 meV